Bond dissociation enthalpies (computed, isolated molecules, 298.15 K, ±0.5 kcal/mol)

**CCc1cc(F)[nH]n1**

bond: radicals formed | bond dissociation enthalpy (kcal/mol)
C-F: CCc1c[c][nH]n1 + [F] (fluorine atom) | 128.0
C-H: CCc1[c]c(F)[nH]n1 + [H] (hydrogen atom) | 121.6
C-C: [CH2]C (ethyl radical) + Fc1c[c]n[nH]1 | 108.1
C-H: [CH2]Cc1cc(F)[nH]n1 + [H] (hydrogen atom) | 101.6
N-H: CCC1=N[N]C(F)=C1 + [H] (hydrogen atom) | 99.3
C-H: C[CH]c1cc(F)[nH]n1 + [H] (hydrogen atom) | 89.1
C-C: [CH3] (methyl radical) + [CH2]c1cc(F)[nH]n1 | 79.8

**CCc1cc(N)n[nH]1**

C-H: CCc1[c]c(N)n[nH]1 + [H] (hydrogen atom) | 120.5
C-C: [CH2]C (ethyl radical) + Nc1c[c][nH]n1 | 109.3
C-N: CCc1c[c]n[nH]1 + [NH2] (amino radical) | 108.8
C-H: [CH2]Cc1cc(N)n[nH]1 + [H] (hydrogen atom) | 101.3
N-H: CCC1=CC(N)=N[N]1 + [H] (hydrogen atom) | 91.4
N-H: CCc1cc([NH])n[nH]1 + [H] (hydrogen atom) | 89.9
C-H: C[CH]c1cc(N)n[nH]1 + [H] (hydrogen atom) | 86.8
C-C: [CH3] (methyl radical) + [CH2]c1cc(N)n[nH]1 | 76.8

**CCc1cc(O)[nH]n1**

C-H: CCc1[c]c(O)[nH]n1 + [H] (hydrogen atom) | 120.5
C-O: CCc1c[c][nH]n1 + [OH] (hydroxyl radical) | 115.5
C-C: [CH2]C (ethyl radical) + Oc1c[c]n[nH]1 | 107.6
C-H: [CH2]Cc1cc(O)[nH]n1 + [H] (hydrogen atom) | 101.5
N-H: CCC1=N[N]C(O)=C1 + [H] (hydrogen atom) | 93.1
C-H: C[CH]c1cc(O)[nH]n1 + [H] (hydrogen atom) | 88.8
C-C: [CH3] (methyl radical) + [CH2]c1cc(O)[nH]n1 | 79.4
O-H: CCc1cc([O])[nH]n1 + [H] (hydrogen atom) | 75.6

**CCc1cc(O)n[nH]1**

C-H: CCc1[c]c(O)n[nH]1 + [H] (hydrogen atom) | 121.7
C-O: CCc1c[c]n[nH]1 + [OH] (hydroxyl radical) | 117.3
C-C: [CH2]C (ethyl radical) + Oc1c[c][nH]n1 | 109.8
C-H: [CH2]Cc1cc(O)n[nH]1 + [H] (hydrogen atom) | 102.6
N-H: CCC1=CC(O)=N[N]1 + [H] (hydrogen atom) | 96.5
C-H: C[CH]c1cc(O)n[nH]1 + [H] (hydrogen atom) | 87.1
O-H: CCc1cc([O])n[nH]1 + [H] (hydrogen atom) | 87.1
C-C: [CH3] (methyl radical) + [CH2]c1cc(O)n[nH]1 | 77.3

**COc1cc(C)[nH]n1**

C-H: COc1[c]c(C)[nH]n1 + [H] (hydrogen atom) | 121.7
C-C: COc1c[c][nH]n1 + [CH3] (methyl radical) | 111.0
C-O: C[O] (methoxy radical) + Cc1c[c]n[nH]1 | 107.6
C-H: [CH2]Oc1cc(C)[nH]n1 + [H] (hydrogen atom) | 98.4
N-H: COC1=N[N]C(C)=C1 + [H] (hydrogen atom) | 96.2
C-H: [CH2]c1cc(OC)n[nH]1 + [H] (hydrogen atom) | 90.0
C-O: [CH3] (methyl radical) + Cc1cc([O])n[nH]1 | 64.4

**COc1cc(N)[nH]n1**

C-H: COc1[c]c(N)[nH]n1 + [H] (hydrogen atom) | 121.8
C-N: COc1c[c][nH]n1 + [NH2] (amino radical) | 108.9
C-O: C[O] (methoxy radical) + Nc1c[c]n[nH]1 | 107.5
C-H: [CH2]Oc1cc(N)[nH]n1 + [H] (hydrogen atom) | 98.5
N-H: COC1=N[N]C(N)=C1 + [H] (hydrogen atom) | 87.3
N-H: COc1cc([NH])[nH]n1 + [H] (hydrogen atom) | 84.4
C-O: [CH3] (methyl radical) + Nc1cc([O])n[nH]1 | 63.3

**COc1cc(O)n[nH]1**

C-H: COc1[c]c(O)n[nH]1 + [H] (hydrogen atom) | 122.1
C-O: COc1c[c]n[nH]1 + [OH] (hydroxyl radical) | 117.3
C-O: C[O] (methoxy radical) + Oc1c[c][nH]n1 | 107.7
C-H: [CH2]Oc1cc(O)n[nH]1 + [H] (hydrogen atom) | 99.1
N-H: COC1=CC(O)=N[N]1 + [H] (hydrogen atom) | 91.1
O-H: COc1cc([O])n[nH]1 + [H] (hydrogen atom) | 85.6
C-O: [CH3] (methyl radical) + [O]c1cc(O)n[nH]1 | 54.6

**CSc1cc(S)n[nH]1**

C-H: CSc1[c]c(S)n[nH]1 + [H] (hydrogen atom) | 121.2
C-H: [CH2]Sc1cc(S)n[nH]1 + [H] (hydrogen atom) | 94.8
C-S: C[S] + Sc1c[c][nH]n1 | 92.1
N-H: CSC1=CC(S)=N[N]1 + [H] (hydrogen atom) | 91.8
C-S: CSc1c[c]n[nH]1 + [SH] (sulfanyl radical) | 90.9
S-H: CSc1cc([S])n[nH]1 + [H] (hydrogen atom) | 80.1
C-S: [CH3] (methyl radical) + [S]c1cc(S)n[nH]1 | 62.3